**Computed electron affinities of radicals (gas phase, 298.15 K, machine-learned potential, ±0.02 eV)**

| radical | anion | electron affinity (eV) |
| --- | --- | --- |
| CC(C)CN(C)C(=O)[CH]C#N | CC(C)CN(C)C(=O)[CH-]C#N | 2.590 |